A relaxed molecule: calculated positions (Å); atoms in the order of the SMILES, hydrogens last

## COc1ccc([C@H]2C(=O)N[C@@H]2[S@@](C)=O)cc1

Bonds of each atom but hydrogen, with their lengths:
C1: O2 1.416, H17 1.084, H18 1.092, H19 1.091
O2: C1 1.416, C3 1.357
C3: O2 1.357, C4 1.398, C16 1.391
C4: C3 1.398, C5 1.380, H20 1.081
C5: C4 1.380, C6 1.401, H21 1.083
C6: C5 1.401, C7 1.493, C15 1.386
C7: C6 1.493, C8 1.547, C11 1.554, H22 1.091
C8: C7 1.547, O9 1.196, N10 1.376
O9: C8 1.196
N10: C8 1.376, C11 1.447, H23 1.009
C11: C7 1.554, N10 1.447, S12 1.824, H24 1.093
S12: C11 1.824, C13 1.798, O14 1.481
C13: S12 1.798, H25 1.086, H26 1.088, H27 1.089
O14: S12 1.481
C15: C6 1.386, C16 1.396, H28 1.083
C16: C3 1.391, C15 1.396, H29 1.078

atom x y z
C1 0.100 1.558 -4.601
O2 -0.732 0.649 -3.904
C3 -0.584 0.590 -2.556
C4 -1.444 -0.288 -1.890
C5 -1.372 -0.420 -0.518
C6 -0.440 0.312 0.229
C7 -0.357 0.157 1.712
C8 -1.665 0.219 2.536
O9 -2.537 1.020 2.704
N10 -1.464 -1.057 3.011
C11 -0.227 -1.278 2.294
S12 1.212 -1.511 3.391
C13 2.393 -1.632 2.041
O14 1.450 -0.215 4.066
C15 0.402 1.183 -0.444
C16 0.342 1.333 -1.831
H17 -0.174 1.470 -5.646
H18 1.154 1.302 -4.478
H19 -0.068 2.582 -4.264
H20 -2.164 -0.846 -2.472
H21 -2.056 -1.092 -0.015
H22 0.386 0.819 2.158
H23 -1.930 -1.585 3.733
H24 -0.245 -2.097 1.571
H25 3.378 -1.694 2.495
H26 2.192 -2.530 1.460
H27 2.318 -0.740 1.421
H28 1.120 1.769 0.116
H29 1.012 2.023 -2.319